Isomers, computed (gas phase, 298.15 K)

**C12H19N5O3S (±1.3 kJ/mol)**

isomer: enthalpy above the lowest of these (kJ/mol)
- NS(=O)(=O)/C(=C/[C@]12CCCC[C@@H]1CC[C@H]2O)n1cnnn1: 9.6
- NS(=O)(=O)/C(=C/[C@]12CCCC[C@@H]1CC[C@@H]2O)n1cnnn1: 4.0
- NS(=O)(=O)/C(=C/[C@]12CCCC[C@H]1CC[C@H]2O)n1cnnn1: 0.4
- NS(=O)(=O)/C(=C/[C@]12CCCC[C@H]1CC[C@@H]2O)n1cnnn1: 0.0

**C9H13N (±0.8 kJ/mol)**

- N#C[C@H]1CCC[C@H]1C1CC1: 0.8
- N#C[C@H]1CCC[C@@H]1C1CC1: 0.0

**C9H16NP (±0.9 kJ/mol)**

- CP(C)/N=C\C=C/C1CCC1: 16.2
- CP(C)/N=C/C=C\C1CCC1: 8.1
- CP(C)/N=C\C=C\C1CCC1: 8.0
- CP(C)/N=C/C=C/C1CCC1: 0.0

**C14H17NO2 (±1.1 kJ/mol)**

- C=C(CO/C=C/CC(C)=O)c1ccc(N)cc1: 13.3
- C=C(CO/C=C\CC(C)=O)c1ccc(N)cc1: 0.0

**C14H18O2 (±3 kJ/mol)**

- COc1ccc([C@@H]2CC[C@@H](C=O)CC2)cc1: 138.6
- CC(=O)[C@@H]1CC[C@@H](Oc2ccccc2)CC1: 101.5
- COC(=O)[C@H]1CC[C@@H](c2ccc(C)cc2)C1: 57.2
- O=C(O)C[C@H]1CC[C@@H](Cc2ccccc2)C1: 22.5
- Cc1ccc([C@H]2CC[C@@H](CC(=O)O)C2)cc1: 16.4
- O=C(O)C[C@@H]1CC[C@@H](c2ccccc2)CC1: 0.0

**C9H17O2P (±2 kJ/mol)**

- C=C[C@H](CC)OC(=O)CP(C)C: 105.5
- CP(C)[C@@H]1CC[C@@H](C(=O)O)CC1: 0.0

**C7H12N2 (±1.7 kJ/mol)**

- CC(C)(C)[C@H]1CN1C#N: 118.0
- CN(C)C1C=CNC=C1: 109.4
- C/N=C(/CC#N)C(C)C: 52.3
- N#C[C@H]1CCC[C@@H]1CN: 0.0

**C13H13Cl (±1 kJ/mol)**

- C[C@@H]1C=C[C@@H](c2ccc(Cl)cc2)C=C1: 0.2
- C[C@@H]1C=C[C@H](c2ccc(Cl)cc2)C=C1: 0.0